## Computed bonds broken and formed (isolated molecules, 298.15 K, bond dissociation enthalpies in kJ/mol, machine-learned potential, ±3 kJ/mol)

OCc1cccc(C=CCCc2ccccc2)c1 + Br → BrC=CCCc1ccccc1 + OCc1ccccc1; broken C-C in OCc1cccc(C=CCCc2ccccc2)c1 491, Br-H in Br 365; formed C-Br in BrC=CCCc1ccccc1 340, C-H in OCc1ccccc1 471; ΔH 856 - 811 = 45 kJ/mol